## Molecules in contact, calculated (gas phase, best geometry found, against the relaxed molecules far apart, ±0.004 eV)

| pair | binding energy (eV) | closest contact |
| --- | --- | --- |
| c1ccoc1 with S=C=S | 0.115 | O···S 3.51 Å |